Electron affinities of radicals, calculated (gas phase, 298.15 K, ±0.02 eV)

radical	anion	electron affinity (eV)
CCc1ccc(C([O])=O)c(C=O)c1	CCc1ccc(C(=O)[O-])c(C=O)c1	3.915
CCc1ccc(C(=O)OC)cc1[S]	CCc1ccc(C(=O)OC)cc1[S-]	2.634
CCc1ccc([N]C(C)=O)c(O)c1	CCc1ccc([N-]C(C)=O)c(O)c1	2.882
[CH2]C(=O)Nc1ccc(CC)cc1O	[CH2-]C(=O)Nc1ccc(CC)cc1O	2.508
CCc1ccc(NC(C)=O)c([O])c1	CCc1ccc(NC(C)=O)c([O-])c1	2.467
[CH2]S(=O)(=O)c1ccc(CC)c(C(N)=O)c1	[CH2-]S(=O)(=O)c1ccc(CC)c(C(N)=O)c1	2.541
CCc1ccc(S(C)(=O)=O)cc1C([NH])=O	CCc1ccc(S(C)(=O)=O)cc1C([NH-])=O	3.464